One bond to hydrogen stretched or pressed: computed positions (Å) and forces (kcal/mol/Å, ±0.2); atoms in the order of the SMILES, hydrogens last

molecule,bond,relaxed length (Å),length (Å),"force on H, away from its neighbour (kcal/mol/Å)",energy above the relaxed shape (kcal/mol)
O=[N+]([O-])/C=C\COO,C4–H9,1.077,1.184,-67.0,4.0
CC(C)(C)/C=C\[C@@H](O)c1ccncc1,C5–H24,1.086,0.956,148.1,8.4
COc1ccc([C@@H]2C(=O)N[C@@H]2[C@H]2CO2)cc1,C13–H26,1.082,0.996,87.8,3.5

# O=[N+]([O-])/C=C\COO

atom,x (Å),y (Å),z (Å),Fx (kcal/mol/Å),Fy (kcal/mol/Å),Fz (kcal/mol/Å)
O1,0.242,-1.898,1.236,0.0,0.8,-0.6
N2,1.320,-1.312,1.260,2.4,0.1,0.8
O3,2.349,-1.757,1.747,0.0,-0.7,0.3
C4,1.401,0.009,0.673,57.9,25.7,6.6
C5,0.370,0.595,0.072,1.2,1.9,-0.3
C6,-1.021,0.074,-0.126,-0.4,-0.6,-0.1
O7,-1.831,1.052,-0.751,0.3,0.0,-0.1
O8,-1.255,1.260,-2.069,-0.5,-0.3,-0.1
H9,2.479,0.484,0.793,-60.9,-27.1,-6.8
H10,0.550,1.582,-0.333,-0.1,-0.4,0.1
H11,-1.020,-0.854,-0.698,-0.1,0.2,0.1
H12,-1.513,-0.116,0.826,0.0,0.0,0.0
H13,-1.972,0.925,-2.620,0.4,0.2,0.3

# CC(C)(C)/C=C\[C@@H](O)c1ccncc1

atom,x (Å),y (Å),z (Å),Fx (kcal/mol/Å),Fy (kcal/mol/Å),Fz (kcal/mol/Å)
C1,1.258,-3.339,0.776,0.0,0.7,-0.3
C2,1.121,-1.831,0.553,0.7,1.6,0.8
C3,0.620,-1.199,1.856,0.7,-0.1,0.3
C4,2.503,-1.276,0.194,0.4,-0.1,0.4
C5,0.128,-1.622,-0.578,57.4,121.0,50.5
C6,-0.280,-0.488,-1.161,1.8,2.1,1.7
C7,0.164,0.914,-0.862,-0.3,0.3,-0.5
O8,0.884,1.449,-1.968,-0.3,0.2,0.0
C9,-1.017,1.813,-0.593,0.3,0.4,-0.4
C10,-1.914,1.499,0.426,-0.1,0.3,0.0
C11,-2.984,2.348,0.666,-0.4,-0.5,0.7
N12,-3.220,3.465,-0.029,0.3,0.3,-0.4
C13,-2.356,3.751,-1.004,-0.1,0.7,-0.4
C14,-1.250,2.970,-1.324,-0.4,-0.1,0.1
H15,0.297,-3.782,1.039,-0.1,-0.2,0.2
H16,1.961,-3.543,1.585,-0.4,0.1,-0.3
H17,1.626,-3.831,-0.125,0.0,-0.4,-0.1
H18,0.541,-0.116,1.783,0.0,0.1,0.0
H19,-0.361,-1.592,2.122,-0.3,-0.1,0.0
H20,1.309,-1.430,2.670,0.1,0.0,0.1
H21,2.863,-1.717,-0.736,-0.1,-0.1,0.0
H22,3.217,-1.521,0.982,0.1,0.2,0.0
H23,2.498,-0.193,0.078,-0.1,0.0,-0.1
H24,-0.261,-2.426,-0.920,-59.8,-124.9,-52.5
H25,-1.002,-0.558,-1.968,-0.1,-0.3,-0.2
H26,0.798,0.932,0.025,0.0,-0.2,0.1
H27,1.536,0.794,-2.226,0.3,-0.3,-0.1
H28,-1.789,0.603,1.020,0.1,-0.2,0.1
H29,-3.691,2.121,1.454,0.1,0.0,-0.1
H30,-2.557,4.658,-1.563,0.1,-0.6,0.4
H31,-0.587,3.254,-2.125,0.1,0.0,0.1

# COc1ccc([C@@H]2C(=O)N[C@@H]2[C@H]2CO2)cc1

atom,x (Å),y (Å),z (Å),Fx (kcal/mol/Å),Fy (kcal/mol/Å),Fz (kcal/mol/Å)
C1,2.718,0.199,-3.641,-0.3,-0.4,0.3
O2,2.821,-0.583,-2.467,-0.4,0.1,0.2
C3,1.719,-0.651,-1.675,0.2,0.5,-0.7
C4,1.847,-1.437,-0.527,0.9,-0.1,0.0
C5,0.781,-1.567,0.342,-0.4,-0.2,0.5
C6,-0.434,-0.915,0.101,-0.5,0.0,-0.3
C7,-1.552,-1.037,1.093,0.5,-0.1,0.3
C8,-2.853,-0.256,0.816,-0.6,-0.1,-0.8
O9,-3.660,-0.219,-0.075,0.3,0.0,0.4
N10,-2.747,0.416,2.001,-0.1,0.7,-0.2
C11,-1.475,-0.169,2.398,0.5,-0.6,0.1
C12,-0.340,0.808,2.484,1.3,0.4,1.5
C13,-0.323,2.045,1.717,65.4,-17.1,49.6
O14,-0.657,2.053,3.113,-0.2,-0.9,1.6
C15,-0.551,-0.146,-1.049,-0.1,-0.1,0.2
C16,0.515,-0.008,-1.940,0.6,-0.4,0.0
H17,3.687,0.142,-4.124,0.3,0.0,-0.2
H18,1.952,-0.195,-4.311,0.0,0.1,0.1
H19,2.491,1.240,-3.403,0.0,0.1,0.0
H20,2.787,-1.937,-0.343,-0.3,0.0,0.0
H21,0.890,-2.185,1.225,-0.1,0.1,-0.2
H22,-1.766,-2.081,1.320,0.0,0.0,0.0
H23,-3.299,1.149,2.415,-0.1,0.0,0.1
H24,-1.540,-0.749,3.320,0.1,0.1,-0.1
H25,0.612,0.384,2.789,-0.4,0.1,-0.1
H26,-1.082,2.251,1.106,-67.4,18.2,-53.3
H27,0.628,2.499,1.472,1.0,-0.8,1.0
H28,-1.489,0.341,-1.275,-0.2,0.1,0.0
H29,0.385,0.590,-2.828,0.0,0.1,0.0